Computed bond strengths (isolated molecules, 298.15 K, some bonds left out, ±2 kJ/mol)

**C=CC1CCCC(C(F)(F)F)N1**

bond: radicals formed | bond dissociation enthalpy (kJ/mol)
C-C: [CH]=C + FC(F)(F)C1CCC[CH]N1 | 395
C-C: C=CC1CCC[CH]N1 + F[C](F)F | 390
C-F: C=CC1CCCC([C](F)F)N1 + [F] | 534
C-H: [CH]=CC1CCCC(C(F)(F)F)N1 + [H] | 465
C-H: C=[C]C1CCCC(C(F)(F)F)N1 + [H] | 458
C-H: C=C[C]1CCCC(C(F)(F)F)N1 + [H] | 333
C-H: C=CC1[CH]CCC(C(F)(F)F)N1 + [H] | 423
C-H: C=CC1C[CH]CC(C(F)(F)F)N1 + [H] | 416
C-H: C=CC1CC[CH]C(C(F)(F)F)N1 + [H] | 423
C-H: C=CC1CCC[C](C(F)(F)F)N1 + [H] | 378
N-H: C=CC1CCCC(C(F)(F)F)[N]1 + [H] | 405

**C=CC1CCCC(C=O)N1**

C-C: [CH]=C + O=CC1CCC[CH]N1 | 399
C-C: C=CC1CCC[CH]N1 + [CH]=O | 319
C-H: [CH]=CC1CCCC(C=O)N1 + [H] | 465
C-H: C=[C]C1CCCC(C=O)N1 + [H] | 458
C-H: C=C[C]1CCCC(C=O)N1 + [H] | 328
C-H: C=CC1[CH]CCC(C=O)N1 + [H] | 422
C-H: C=CC1C[CH]CC(C=O)N1 + [H] | 415
C-H: C=CC1CC[CH]C(C=O)N1 + [H] | 423
C-H: C=CC1CCCC([C]=O)N1 + [H] | 370
N-H: C=CC1CCCC(C=O)[N]1 + [H] | 402

**C=CC1CCCC(F)N1**

C-C: [CH]=C + FC1CCC[CH]N1 | 400
C-F: C=CC1CCC[CH]N1 + [F] | 480
C-H: [CH]=CC1CCCC(F)N1 + [H] | 467
C-H: C=[C]C1CCCC(F)N1 + [H] | 458
C-H: C=C[C]1CCCC(F)N1 + [H] | 332
C-H: C=CC1[CH]CCC(F)N1 + [H] | 422
C-H: C=CC1C[CH]CC(F)N1 + [H] | 417
C-H: C=CC1CC[CH]C(F)N1 + [H] | 421
C-H: C=CC1CCC[C](F)N1 + [H] | 408
N-H: C=CC1CCCC(F)[N]1 + [H] | 418

**C=CC1CCCC(N(C)C)N1**

C-C: [CH]=C + CN(C)C1CCC[CH]N1 | 393
C-N: C=CC1CCC[CH]N1 + C[N]C | 312
C-N: C=CC1CCCC([N]C)N1 + [CH3] | 328
C-H: [CH]=CC1CCCC(N(C)C)N1 + [H] | 467
C-H: C=[C]C1CCCC(N(C)C)N1 + [H] | 456
C-H: C=C[C]1CCCC(N(C)C)N1 + [H] | 325
C-H: C=CC1[CH]CCC(N(C)C)N1 + [H] | 422
C-H: C=CC1C[CH]CC(N(C)C)N1 + [H] | 414
C-H: C=CC1CC[CH]C(N(C)C)N1 + [H] | 421
C-H: C=CC1CCC[C](N(C)C)N1 + [H] | 381
C-H: [CH2]N(C)C1CCCC(C=C)N1 + [H] | 390
N-H: C=CC1CCCC(N(C)C)[N]1 + [H] | 400